# Vibrations, calculated (isolated molecules, harmonic)

## C1CO[C@@]2(C[C@@H]3CCNC3)CSC[C@@H]2C1, C12H21NOS

Frequencies (harmonic, cm-1): 36, 47, 85, 120, 134, 178, 187, 222, 239, 278, 321, 338, 362, 391, 427, 477, 487, 498, 556, 601, 641, 690, 732, 751, 756, 799, 819, 855, 862, 880, 886, 908, 922, 936, 941, 968, 973, 1011, 1031, 1036, 1064, 1076, 1083, 1103, 1109, 1121, 1129, 1145, 1156, 1179, 1205, 1220, 1234, 1241, 1255, 1264, 1278, 1292, 1294, 1318, 1320, 1328, 1333, 1345, 1367, 1372, 1378, 1383, 1405, 1408, 1418, 1470, 1482, 1487, 1498, 1500, 1501, 1505, 1507, 1518, 1523, 3005, 3011, 3011, 3032, 3038, 3041, 3042, 3051, 3056, 3059, 3075, 3082, 3082, 3091, 3093, 3107, 3112, 3115, 3121, 3162, 3513
Zero-point energy: 203.1 kcal/mol
Entropy at 298.15 K (vibrations below 60 cm^-1 counted as 60): 487.6 J/(mol K)
Rotational constants (GHz): 0.778, 0.396, 0.315

## C1CO[C@@]2(C[C@H]3CCNC3)CSC[C@@H]2C1, C12H21NOS

Frequencies (harmonic, cm-1): 16, 58, 91, 126, 129, 171, 194, 224, 255, 279, 324, 341, 363, 392, 435, 482, 488, 500, 552, 602, 636, 677, 728, 750, 756, 808, 844, 853, 860, 881, 883, 906, 922, 935, 948, 964, 971, 1018, 1030, 1035, 1059, 1068, 1085, 1100, 1113, 1119, 1129, 1144, 1155, 1187, 1202, 1219, 1233, 1237, 1260, 1264, 1278, 1290, 1298, 1307, 1326, 1326, 1343, 1344, 1363, 1371, 1381, 1387, 1403, 1405, 1415, 1469, 1481, 1486, 1497, 1500, 1502, 1504, 1508, 1521, 1523, 3002, 3010, 3016, 3035, 3037, 3042, 3043, 3049, 3056, 3061, 3078, 3081, 3082, 3092, 3094, 3098, 3107, 3117, 3122, 3158, 3508
Zero-point energy: 203.2 kcal/mol
Entropy at 298.15 K (vibrations below 60 cm^-1 counted as 60): 486.2 J/(mol K)
Rotational constants (GHz): 0.773, 0.401, 0.309

## CCCOCCc1ccccc1, C11H16O

Frequencies (harmonic, cm-1): 21, 40, 42, 101, 146, 158, 166, 235, 280, 326, 346, 411, 445, 487, 510, 585, 629, 710, 766, 768, 785, 857, 869, 903, 924, 933, 985, 995, 1001, 1003, 1021, 1051, 1062, 1095, 1110, 1142, 1172, 1178, 1181, 1199, 1230, 1237, 1272, 1282, 1314, 1336, 1364, 1373, 1379, 1395, 1417, 1448, 1482, 1486, 1488, 1503, 1514, 1517, 1530, 1535, 1632, 1655, 2969, 2977, 3006, 3011, 3039, 3044, 3050, 3083, 3099, 3113, 3128, 3165, 3178, 3188, 3196, 3206
Zero-point energy: 155.1 kcal/mol
Entropy at 298.15 K (vibrations below 60 cm^-1 counted as 60): 459.4 J/(mol K)
Rotational constants (GHz): 1.477, 0.546, 0.443

## CN[C@@](C)(C(=O)Cc1nnn(C(=O)Nc2nnns2)n1)C(F)(F)F, C9H10F3N9O2S

Frequencies (harmonic, cm-1): 14, 17, 22, 51, 56, 69, 78, 90, 104, 127, 133, 162, 167, 182, 200, 228, 271, 278, 294, 316, 330, 341, 356, 358, 372, 382, 390, 467, 499, 517, 539, 572, 584, 593, 619, 632, 661, 674, 696, 715, 727, 735, 750, 762, 820, 853, 879, 896, 910, 941, 956, 1001, 1037, 1069, 1084, 1090, 1098, 1159, 1168, 1182, 1184, 1206, 1211, 1215, 1250, 1281, 1289, 1293, 1336, 1344, 1350, 1372, 1418, 1421, 1455, 1465, 1474, 1504, 1507, 1516, 1520, 1546, 1569, 1576, 1778, 1828, 2999, 3062, 3082, 3101, 3135, 3141, 3145, 3155, 3534, 3574
Zero-point energy: 144.5 kcal/mol
Entropy at 298.15 K (vibrations below 60 cm^-1 counted as 60): 657.3 J/(mol K)
Rotational constants (GHz): 0.730, 0.070, 0.068

## CO[C@@](O)(C[S@@](C)=O)P(C)C, C6H15O3PS

Frequencies (harmonic, cm-1): 46, 51, 84, 95, 123, 154, 177, 182, 207, 214, 236, 243, 252, 290, 309, 347, 365, 376, 402, 416, 593, 687, 693, 700, 712, 736, 745, 824, 875, 879, 911, 946, 950, 962, 998, 1026, 1070, 1100, 1172, 1190, 1208, 1236, 1277, 1314, 1327, 1335, 1430, 1454, 1465, 1467, 1475, 1475, 1476, 1481, 1486, 1496, 1522, 3027, 3031, 3042, 3042, 3064, 3114, 3114, 3120, 3127, 3137, 3141, 3148, 3153, 3157, 3538
Zero-point energy: 133.3 kcal/mol
Entropy at 298.15 K (vibrations below 60 cm^-1 counted as 60): 506.0 J/(mol K)
Rotational constants (GHz): 1.216, 0.574, 0.501

## CP(C)c1cccc(C[C@@H]2C[C@@H]3CCC[C@@H]3N2)n1, C15H23N2P

Frequencies (harmonic, cm-1): 10, 26, 41, 52, 105, 115, 118, 141, 194, 214, 219, 227, 250, 264, 279, 294, 341, 384, 403, 413, 432, 471, 558, 561, 584, 588, 654, 680, 700, 727, 734, 755, 797, 804, 826, 832, 861, 874, 880, 899, 911, 919, 925, 927, 946, 954, 972, 997, 1005, 1005, 1010, 1034, 1071, 1073, 1104, 1109, 1118, 1156, 1164, 1168, 1185, 1201, 1220, 1227, 1234, 1251, 1260, 1273, 1296, 1312, 1313, 1318, 1327, 1332, 1342, 1348, 1360, 1367, 1388, 1404, 1435, 1445, 1462, 1466, 1467, 1474, 1479, 1481, 1482, 1489, 1494, 1507, 1610, 1624, 2912, 2980, 3028, 3029, 3032, 3034, 3036, 3037, 3053, 3073, 3079, 3088, 3097, 3100, 3110, 3119, 3120, 3130, 3136, 3179, 3190, 3203, 3548
Zero-point energy: 224.5 kcal/mol
Entropy at 298.15 K (vibrations below 60 cm^-1 counted as 60): 562.9 J/(mol K)
Rotational constants (GHz): 0.666, 0.213, 0.172